# Proton affinities (computed, gas phase, 298.15 K, from a machine-learned potential, ±0.5 kcal/mol)

## CN(C)CNC(=O)NCCl

{"ion_formed": "C[NH+](C)CNC(=O)NCCl", "atom": "N", "proton_affinity_kcal_per_mol": 231.5}

## C#CC1CCC1C(N)=O

{"ion_formed": "C#CC1CCC1C(N)=[OH+]", "atom": "O", "proton_affinity_kcal_per_mol": 215.4}

## CC(C)(C)CC(C)(C)C(=O)O

{"ion_formed": "CC(C)(C)CC(C)(C)C(O)=[OH+]", "atom": "O", "proton_affinity_kcal_per_mol": 198.7}

## CC(=O)NC1C(=O)NC1c1ccc(Cl)cc1

{"ion_formed": "CC(=[OH+])NC1C(=O)NC1c1ccc(Cl)cc1", "atom": "O", "proton_affinity_kcal_per_mol": 219.3}
{"ion_formed": "CC(=O)NC1C(=[OH+])NC1c1ccc(Cl)cc1", "atom": "O", "proton_affinity_kcal_per_mol": 216.7}

## CSC1CCCC(C(N)=O)C1

{"ion_formed": "CSC1CCCC(C(N)=[OH+])C1", "atom": "O", "proton_affinity_kcal_per_mol": 214.4}
{"ion_formed": "C[SH+]C1CCCC(C(N)=O)C1", "atom": "S", "proton_affinity_kcal_per_mol": 207.0}

## C#Cc1cc(CN)ccc1OC(C)=O

{"ion_formed": "C#Cc1cc(C[NH3+])ccc1OC(C)=O", "atom": "N", "proton_affinity_kcal_per_mol": 220.1}
{"ion_formed": "C#Cc1cc(CN)ccc1OC(C)=[OH+]", "atom": "O", "proton_affinity_kcal_per_mol": 204.0}
{"ion_formed": "C#Cc1cc(CN)ccc1[OH+]C(C)=O", "atom": "O", "proton_affinity_kcal_per_mol": 187.0}

## COC(=O)c1cccc(C(=O)NCN)c1

{"ion_formed": "COC(=O)c1cccc(C(=[OH+])NCN)c1", "atom": "O", "proton_affinity_kcal_per_mol": 223.3}
{"ion_formed": "COC(=O)c1cccc(C(=O)NC[NH3+])c1", "atom": "N", "proton_affinity_kcal_per_mol": 223.0}
{"ion_formed": "COC(=[OH+])c1cccc(C(=O)NCN)c1", "atom": "O", "proton_affinity_kcal_per_mol": 202.5}
{"ion_formed": "C[OH+]C(=O)c1cccc(C(=O)NCN)c1", "atom": "O", "proton_affinity_kcal_per_mol": 180.5}

## C=CCNC(=O)C(N)C=O

{"ion_formed": "C=CCNC(=O)C([NH3+])C=O", "atom": "N", "proton_affinity_kcal_per_mol": 216.9}
{"ion_formed": "C=CCNC(=[OH+])C(N)C=O", "atom": "O", "proton_affinity_kcal_per_mol": 215.1}

## OCCCCCO

{"ion_formed": "OCCCCC[OH2+]", "atom": "O", "proton_affinity_kcal_per_mol": 211.4}

## CON1CCC(OC(C)=O)C1

{"ion_formed": "CO[NH+]1CCC(OC(C)=O)C1", "atom": "N", "proton_affinity_kcal_per_mol": 227.2}
{"ion_formed": "CON1CCC(OC(C)=[OH+])C1", "atom": "O", "proton_affinity_kcal_per_mol": 213.5}
{"ion_formed": "C[OH+]N1CCC(OC(C)=O)C1", "atom": "O", "proton_affinity_kcal_per_mol": 207.7}

## Cc1nncc(CC2CS2)c1N

{"ion_formed": "Cc1n[nH+]cc(CC2CS2)c1N", "atom": "N", "proton_affinity_kcal_per_mol": 238.9}
{"ion_formed": "Cc1[nH+]ncc(CC2CS2)c1N", "atom": "N", "proton_affinity_kcal_per_mol": 234.2}
{"ion_formed": "Cc1nncc(CC2CS2)c1[NH3+]", "atom": "N", "proton_affinity_kcal_per_mol": 206.7}
{"ion_formed": "Cc1nncc(CC2C[SH+]2)c1N", "atom": "S", "proton_affinity_kcal_per_mol": 193.2}